## Geometry and vibrations of C=Cc1cccc(C(N)=O)c1Cl, C9H8ClNO, calculated (gas phase, Å, at the energy minimum)

20
C9H8ClNO
N -2.6986 2.0287 -0.7182
H 2.8657 -2.4236 -0.3787
C -0.3310 0.0456 -0.5602
Cl -0.9990 -0.0845 -2.1645
H 0.0887 -2.4524 -1.6745
H -2.8326 1.1588 -1.1971
H -0.2019 2.1167 2.0885
H -3.2515 2.8205 -0.9942
H 2.2076 -3.6087 -1.6326
C -0.6204 1.1506 0.2444
C 0.5522 -0.9623 -0.1469
C -1.5331 2.3054 -0.0828
C 0.8677 0.2525 1.9285
C 0.8667 -2.1163 -1.0028
C 1.1269 -0.8434 1.1205
C 2.0417 -2.7513 -0.9978
C 0.0079 1.2449 1.4868
H 1.7745 -1.6350 1.4699
O -1.2588 3.4246 0.3089
H 1.3274 0.3291 2.9029

Harmonic vibrations (cm^-1): 46, 60, 103, 163, 204, 218, 262, 305, 337, 371, 403, 427, 456, 506, 549, 564, 617, 645, 678, 748, 768, 772, 832, 885, 942, 947, 1002, 1015, 1050, 1063, 1107, 1138, 1180, 1209, 1285, 1301, 1331, 1392, 1429, 1468, 1499, 1620, 1626, 1632, 1676, 1749, 3153, 3187, 3192, 3206, 3219, 3247, 3596, 3732
Zero-point energy: 395 kJ/mol
Entropy at 298.15 K (vibrations below 60 cm^-1 counted as 60): 436.1 J/(mol K)
Rotational constants (GHz): 1.344, 0.654, 0.455